## Enthalpies of isomers, computed (gas phase, 298.15 K, ±0.5 kcal/mol)

### C12H10O3

isomer	ΔH relative to the lowest isomer listed (kcal/mol)
CC(=O)Cc1cc(=O)c2ccccc2o1	0.0
COC(=O)c1cocc1-c1ccccc1	8.3

### C9H18O

isomer	ΔH relative to the lowest isomer listed (kcal/mol)
CC(C)(C)[C@H]1CCCCO1	6.0
CC(C)[C@H]1CC[C@@H]1CCO	24.0
CC(C)CC(=O)CC(C)C	0.7
CO[C@H]1CCC[C@@H]1C(C)C	14.5
CC(C)[C@@H]1CC[C@@H](O)CC1	0.0
CC/C=C/OCC(C)(C)C	22.4
COC[C@H]1C[C@@H]1C(C)(C)C	34.9
CCOCC1CCCCC1	10.1

### C7H13FO3

isomer	ΔH relative to the lowest isomer listed (kcal/mol)
COC[C@H](CCF)OC(C)=O	17.6
O=C(CCF)C[C@H](O)CCO	17.9
COCCC(=O)O[C@H](C)CF	18.2
COCCC(=O)C[C@H](O)CF	28.6
CC(=O)CCOCOCCF	31.2
O=C(CCCO)C[C@H](O)CF	17.3
COC(CCF)(OC)[C@H]1CO1	61.2
COCC(=O)O[C@H](C)CCF	19.6
CC(C)COC(=O)OCCF	5.1
CC(=O)O[C@H](CCO)CCF	7.3
CC(=O)CC[C@H](O)[C@H](O)CF	13.3
CC(C)(C)COC(=O)[C@H](O)F	0.0